Bond dissociation enthalpy by substituent, computed (isolated molecules, 298.15 K, ±2 kJ/mol):

| substituent | molecule | product | bond dissociation enthalpy (kJ/mol) |
| --- | --- | --- | --- |
| 4-cyanophenyl | CC(C)(C)CC(N)(O)c1ccc(C#N)cc1 | CC(C)(C)C[C](O)c1ccc(C#N)cc1 + [NH2] | 297 |
| carbamoyl | CC(C)(C)CC(N)(O)C(N)=O | CC(C)(C)C[C](O)C(N)=O + [NH2] | 316 |
| mercapto | CC(C)(C)CC(N)(O)S | CC(C)(C)C[C](O)S + [NH2] | 338 |
| methoxymethyl | COCC(N)(O)CC(C)(C)C | COC[C](O)CC(C)(C)C + [NH2] | 354 |
| H | CC(C)(C)CC(N)O | CC(C)(C)C[CH]O + [NH2] | 363 |
| amino | CC(C)(C)CC(N)(N)O | CC(C)(C)C[C](N)O + [NH2] | 366 |

| substituent | molecule | product | bond dissociation enthalpy (kJ/mol) |
| --- | --- | --- | --- |
| carbamoyl | C#Cc1ccc(C(N)=O)s1 | C#Cc1c[c]c(C(N)=O)s1 + [H] | 480 |
| acetyl | C#Cc1ccc(C(C)=O)s1 | C#Cc1c[c]c(C(C)=O)s1 + [H] | 483 |
| ethyl | C#Cc1ccc(CC)s1 | C#Cc1c[c]c(CC)s1 + [H] | 483 |
| H | 2-ethynylthiophene, C#Cc1cccs1 | C#Cc1c[c]cs1 + [H] | 484 |
| dimethylamino | C#Cc1ccc(N(C)C)s1 | C#Cc1c[c]c(N(C)C)s1 + [H] | 485 |
| amino | C#Cc1ccc(N)s1 | C#Cc1c[c]c(N)s1 + [H] | 487 |
| bromo | C#Cc1ccc(Br)s1 | C#Cc1c[c]c(Br)s1 + [H] | 490 |
| methoxycarbonyl | C#Cc1ccc(C(=O)OC)s1 | C#Cc1c[c]c(C(=O)OC)s1 + [H] | 490 |

| substituent | molecule | product | bond dissociation enthalpy (kJ/mol) |
| --- | --- | --- | --- |
| methyl | CCNC(=O)OCN | CC[N]C(=O)OCN + [H] | 448 |
| hydroxymethyl | NCOC(=O)NCCO | NCOC(=O)[N]CCO + [H] | 448 |
| carboxy | NCOC(=O)NCC(=O)O | NCOC(=O)[N]CC(=O)O + [H] | 449 |
| isopropyl | CC(C)CNC(=O)OCN | CC(C)C[N]C(=O)OCN + [H] | 450 |
| ethynyl | C#CCNC(=O)OCN | C#CC[N]C(=O)OCN + [H] | 453 |
| bromo | NCOC(=O)NCBr | NCOC(=O)[N]CBr + [H] | 457 |
| cyano | N#CCNC(=O)OCN | N#CC[N]C(=O)OCN + [H] | 457 |
| trifluoromethyl | NCOC(=O)NCC(F)(F)F | NCOC(=O)[N]CC(F)(F)F + [H] | 457 |